Calculated conformers (gas phase, atoms numbered as in the SMILES, hydrogens last, machine-learned potential, ±0.004 eV):

**C=C[C@H]1CCCC[C@@H]2CCC[C@]21OC**

conformer	shape	ΔE (eV)
1	C1-C2-C3-C4 125°; C11-C12-O13-C14 65°	0.000
2	C1-C2-C3-C4 6°; C11-C12-O13-C14 65°	0.008
3	C1-C2-C3-C4 112°; C11-C12-O13-C14 48°	0.037
4	C1-C2-C3-C4 105°; C11-C12-O13-C14 50°	0.057
5	C1-C2-C3-C4 -12°; C11-C12-O13-C14 58°	0.094

**C=C[C@H]1CCCCC[C@H](C(C)(C)C)[C@@H]1/N=N/c1nnco1**

conformer	shape	ΔE (eV)
1	C1-C2-C3-C4 6°; C8-C9-C10-C11 -73°; C9-C14-N15-N16 130°; N15-N16-C17-N18 179°	0.000
2	C1-C2-C3-C4 115°; C8-C9-C10-C11 -74°; C9-C14-N15-N16 129°; N15-N16-C17-N18 179°	0.002
3	C1-C2-C3-C4 117°; C8-C9-C10-C11 47°; C9-C14-N15-N16 -149°; N15-N16-C17-N18 -177°	0.023
4	C1-C2-C3-C4 6°; C8-C9-C10-C11 48°; C9-C14-N15-N16 129°; N15-N16-C17-N18 19°	0.051
5	C1-C2-C3-C4 104°; C8-C9-C10-C11 51°; C9-C14-N15-N16 89°; N15-N16-C17-N18 178°	0.177

**C=C[C@H]1CCCCC[C@@H](C(C)(C)C)[C@H]1/N=N/c1nnco1**

conformer	shape	ΔE (eV)
1	C1-C2-C3-C4 -15°; C8-C9-C10-C11 -64°; C9-C14-N15-N16 -129°; N15-N16-C17-N18 -177°	0.000
2	C1-C2-C3-C4 -17°; C8-C9-C10-C11 58°; C9-C14-N15-N16 -132°; N15-N16-C17-N18 8°	0.052
3	C1-C2-C3-C4 119°; C8-C9-C10-C11 -47°; C9-C14-N15-N16 -127°; N15-N16-C17-N18 -179°	0.057
4	C1-C2-C3-C4 -17°; C8-C9-C10-C11 -47°; C9-C14-N15-N16 -127°; N15-N16-C17-N18 -177°	0.083
5	C1-C2-C3-C4 119°; C8-C9-C10-C11 -47°; C9-C14-N15-N16 -131°; N15-N16-C17-N18 9°	0.102

**C=C[C@H]1CCCCC[C@H]1CCO**

conformer	shape	ΔE (eV)
1	C1-C2-C3-C4 -5°; C8-C9-C10-C11 -65°; C9-C10-C11-O12 -180°; C10-C11-O12-H32 58°	0.000
2	C1-C2-C3-C4 128°; C8-C9-C10-C11 -55°; C9-C10-C11-O12 -177°; C10-C11-O12-H32 58°	0.003
3	C1-C2-C3-C4 -129°; C8-C9-C10-C11 -65°; C9-C10-C11-O12 -60°; C10-C11-O12-H32 180°	0.007
4	C1-C2-C3-C4 128°; C8-C9-C10-C11 -56°; C9-C10-C11-O12 -174°; C10-C11-O12-H32 -178°	0.009
5	C1-C2-C3-C4 124°; C8-C9-C10-C11 -75°; C9-C10-C11-O12 178°; C10-C11-O12-H32 -178°	0.041

**C=C[C@H]1CCCCC[C@@H]1CCO**

conformer	shape	ΔE (eV)
1	C1-C2-C3-C4 121°; C8-C9-C10-C11 75°; C9-C10-C11-O12 62°; C10-C11-O12-H32 58°	0.000
2	C1-C2-C3-C4 122°; C8-C9-C10-C11 77°; C9-C10-C11-O12 -176°; C10-C11-O12-H32 -179°	0.034
3	C1-C2-C3-C4 114°; C8-C9-C10-C11 79°; C9-C10-C11-O12 63°; C10-C11-O12-H32 58°	0.034
4	C1-C2-C3-C4 -121°; C8-C9-C10-C11 78°; C9-C10-C11-O12 -176°; C10-C11-O12-H32 180°	0.059
5	C1-C2-C3-C4 -122°; C8-C9-C10-C11 78°; C9-C10-C11-O12 -178°; C10-C11-O12-H32 59°	0.060

**C=C[C@H]1CCCCC[C@H]1NC(=O)Nc1ccco1**

conformer	shape	ΔE (eV)
1	C1-C2-C3-C4 -2°; C8-C9-N10-C11 -78°; C9-N10-C11-O12 -5°; N10-C11-N13-C14 3°; C11-N13-C14-C15 39°	0.000
2	C1-C2-C3-C4 120°; C8-C9-N10-C11 -68°; C9-N10-C11-O12 172°; N10-C11-N13-C14 -178°; C11-N13-C14-C15 1°	0.019
3	C1-C2-C3-C4 116°; C8-C9-N10-C11 -108°; C9-N10-C11-O12 -8°; N10-C11-N13-C14 20°; C11-N13-C14-C15 118°	0.022
4	C1-C2-C3-C4 -14°; C8-C9-N10-C11 -129°; C9-N10-C11-O12 9°; N10-C11-N13-C14 -17°; C11-N13-C14-C15 -121°	0.032
5	C1-C2-C3-C4 12°; C8-C9-N10-C11 -152°; C9-N10-C11-O12 -8°; N10-C11-N13-C14 176°; C11-N13-C14-C15 8°	0.053